Calculated conformers (gas phase, atoms numbered as in the SMILES, hydrogens last, ±0.1 kcal/mol):

CN(C)CC(O)CN(C)C

conformer,shape,ΔE (kcal/mol)
1,C1-N2-C4-C5 -162°; N2-C4-C5-O6 49°; C4-C5-O6-H20 -31°; C4-C5-C7-N8 57°; C5-C7-N8-C9 -170°; hydrogen bond O6-H···N2 2.13 Å,0.00
2,C1-N2-C4-C5 -172°; N2-C4-C5-O6 -84°; C4-C5-O6-H20 -149°; C4-C5-C7-N8 167°; C5-C7-N8-C9 -163°; hydrogen bond O6-H···N8 2.08 Å,0.18
3,C1-N2-C4-C5 -162°; N2-C4-C5-O6 48°; C4-C5-O6-H20 -31°; C4-C5-C7-N8 168°; C5-C7-N8-C9 66°; hydrogen bond O6-H···N2 2.11 Å,1.38
4,C1-N2-C4-C5 -135°; N2-C4-C5-O6 54°; C4-C5-O6-H20 -45°; C4-C5-C7-N8 -53°; C5-C7-N8-C9 173°; hydrogen bond O6-H···N2 2.22 Å,1.40

Cc1nnc([C@H](SC(N)=O)n2nnnc2C)s1

conformer,shape,ΔE (kcal/mol)
1,N4-C5-C6-S7 -110°; C5-C6-S7-C8 158°; C6-S7-C8-N9 174°; S7-C8-N9-H22 -14°; C5-C6-N11-N12 65°,0.00
2,N4-C5-C6-S7 29°; C5-C6-S7-C8 150°; C6-S7-C8-N9 169°; S7-C8-N9-H22 -177°; C5-C6-N11-N12 -104°,2.35

O=C=C(CCc1ccccc1)c1ccc(F)cc1

conformer,shape,ΔE (kcal/mol)
1,C2-C3-C4-C5 110°; C3-C4-C5-C6 -62°; C4-C5-C6-C7 -83°; C2-C3-C12-C13 -14°,0.00
2,C2-C3-C4-C5 -111°; C3-C4-C5-C6 60°; C4-C5-C6-C7 -95°; C2-C3-C12-C13 15°,0.01
3,C2-C3-C4-C5 -102°; C3-C4-C5-C6 -63°; C4-C5-C6-C7 -82°; C2-C3-C12-C13 22°,0.71
4,C2-C3-C4-C5 -109°; C3-C4-C5-C6 -173°; C4-C5-C6-C7 94°; C2-C3-C12-C13 -167°,0.85

C#C[C@]1(Br)CC[C@H](Br)CS[C@H](S)C1

conformer,shape,ΔE (kcal/mol)
1,S10-C11-S12-H23 48°,0.00
2,S10-C11-S12-H23 -176°,0.19
3,S10-C11-S12-H23 -68°,1.35
4,S10-C11-S12-H23 -69°,3.43
5,S10-C11-S12-H23 47°,3.80